## Tautomeric equilibria (computed, gas phase, 298.15 K, ±3 kJ/mol)

tautomer A: tautomer B, ΔH (A to B) (kJ/mol), ΔG (A to B) (kJ/mol), B at equilibrium (%)
- COC(=O)c1cc(C#N)cc(C(C)=O)c1: C=C(O)c1cc(C#N)cc(C(=O)OC)c1, 47.2, 48.8, <1